## Reaction thermochemistry (computed, isolated molecules, 298.15 K, machine-learned potential, ±0.7 kcal/mol)

reaction	type	heat of reaction (kcal/mol)
CC(=O)c1ccc(CO)o1 + chlorine, ClCl → O=C(CCl)c1ccc(CO)o1 + hydrogen chloride, Cl	chlorination of a saturated carbon	-24.0
CC(=O)c1ccc(CO)o1 + methanol, CO → COC(C)(O)c1ccc(CO)o1	addition of methanol to the carbonyl group	-6.2
CC(=O)c1ccc(CO)o1 + hydrogen cyanide, C#N → CC(O)(C#N)c1ccc(CO)o1	addition of hydrogen cyanide to the carbonyl group	-6.4
CC(=O)c1ccc(CO)o1 + nitric acid, O[N+](=O)[O-] → CC(=O)c1cc([N+](=O)[O-])c(CO)o1 + water, O	nitration of the aromatic ring with nitric acid	-27.8